Calculated positions (Å), relaxed molecules. Atoms in the order of the SMILES, hydrogens last

# C=C/C=C(\Br)C(=O)O

{"atoms": ["C", "C", "C", "C", "Br", "C", "O", "O", "H", "H", "H", "H", "H"],
 "positions": [[-0.06, -2.41, -1.39], [-0.48, -1.16, -1.15], [0.1, -0.36, -0.1], [-0.24, 0.9, 0.24], [-1.6, 1.85, -0.66], [0.47, 1.57, 1.35], [1.37, 1.05, 1.97], [0.03, 2.81, 1.61], [-0.5, -3.0, -2.18], [0.73, -2.86, -0.81], [-1.28, -0.73, -1.74], [0.9, -0.79, 0.5], [0.57, 3.13, 2.35]]}

Bonds of each atom but hydrogen, with their lengths:
C1: C2 1.34, H9 1.08, H10 1.08
C2: C1 1.34, C3 1.44, H11 1.08
C3: C2 1.44, C4 1.35, H12 1.09
C4: C3 1.35, Br5 1.89, C6 1.48
Br5: C4 1.89
C6: C4 1.48, O7 1.21, O8 1.34
O7: C6 1.21
O8: C6 1.34, H13 0.97

Double bonds: C1=C2, C3=C4, C6=O7

C3=C4 Z: C2 and Br5 on the same side

# N#CCC(=O)CB(O)O

{"atoms": ["N", "C", "C", "C", "O", "C", "B", "O", "O", "H", "H", "H", "H", "H", "H"],
 "positions": [[-1.83, 0.86, 2.59], [-1.57, 1.25, 1.53], [-1.21, 1.7, 0.19], [-0.07, 0.88, -0.41], [0.9, 1.46, -0.86], [-0.23, -0.61, -0.47], [1.12, -1.42, -0.24], [1.01, -2.71, 0.17], [2.34, -0.88, -0.47], [-2.09, 1.6, -0.46], [-0.91, 2.75, 0.22], [-0.55, -0.84, -1.49], [-1.02, -0.96, 0.19], [1.86, -3.13, 0.26], [2.26, 0.04, -0.76]]}

Bonds of each atom but hydrogen, with their lengths:
N1: C2 1.16
C2: N1 1.16, C3 1.46
C3: C2 1.46, C4 1.53, H10 1.10, H11 1.09
C4: C3 1.53, O5 1.22, C6 1.50
O5: C4 1.22
C6: C4 1.50, B7 1.59, H12 1.09, H13 1.09
B7: C6 1.59, O8 1.36, O9 1.35
O8: B7 1.36, H14 0.95
O9: B7 1.35, H15 0.97

Double bond: C4=O5
Triple bond: N1#C2

# C=C[C@H](OC/C=C\B(O)O)[S@](C)=O

{"atoms": ["C", "C", "C", "O", "C", "C", "C", "B", "O", "O", "S", "C", "O", "H", "H", "H", "H", "H", "H", "H", "H", "H", "H", "H", "H", "H"],
 "positions": [[2.61, -1.65, 1.19], [2.31, -0.4, 0.82], [0.91, 0.05, 0.56], [0.78, 0.7, -0.68], [0.55, -0.18, -1.78], [-0.68, -1.04, -1.62], [-1.93, -0.57, -1.7], [-2.35, 0.92, -1.98], [-3.07, 1.13, -3.13], [-2.09, 1.98, -1.19], [0.36, 1.36, 1.72], [0.32, 0.33, 3.19], [-1.07, 1.6, 1.37], [1.84, -2.39, 1.33], [3.63, -1.95, 1.36], [3.08, 0.34, 0.66], [0.18, -0.76, 0.67], [1.44, -0.81, -1.93], [0.45, 0.49, -2.64], [-0.51, -2.1, -1.46], [-2.73, -1.3, -1.59], [-3.32, 2.05, -3.21], [-1.63, 1.79, -0.35], [-0.34, -0.52, 3.0], [1.33, 0.0, 3.42], [-0.07, 0.94, 3.99]]}

Bonds of each atom but hydrogen, with their lengths:
C1: C2 1.34, H14 1.08, H15 1.08
C2: C1 1.34, C3 1.49, H16 1.08
C3: C2 1.49, O4 1.41, S11 1.83, H17 1.10
O4: C3 1.41, C5 1.43
C5: O4 1.43, C6 1.51, H18 1.10, H19 1.09
C6: C5 1.51, C7 1.34, H20 1.09
C7: C6 1.34, B8 1.57, H21 1.09
B8: C7 1.57, O9 1.37, O10 1.35
O9: B8 1.37, H22 0.96
O10: B8 1.35, H23 0.98
S11: C3 1.83, C12 1.80, O13 1.49
C12: S11 1.80, H24 1.09, H25 1.09, H26 1.08
O13: S11 1.49

Double bonds: C1=C2, C6=C7, S11=O13

C3 [C@H]: H17, O4, S11 anticlockwise seen from C2
C6=C7 Z: C5 and B8 on the same side

# C#CCC(=S)c1ccc(F)cc1

{"atoms": ["C", "C", "C", "C", "S", "C", "C", "C", "C", "F", "C", "C", "H", "H", "H", "H", "H", "H", "H"],
 "positions": [[-0.98, 0.8, 3.2], [0.03, 0.37, 2.69], [1.24, -0.17, 2.07], [0.93, -1.1, 0.91], [1.31, -2.68, 1.04], [0.3, -0.51, -0.29], [0.09, 0.88, -0.39], [-0.48, 1.43, -1.52], [-0.86, 0.6, -2.56], [-1.42, 1.13, -3.65], [-0.67, -0.78, -2.5], [-0.09, -1.32, -1.36], [-1.86, 1.17, 3.65], [1.87, 0.65, 1.72], [1.8, -0.73, 2.81], [0.36, 1.53, 0.42], [-0.65, 2.5, -1.61], [-0.98, -1.4, -3.33], [0.06, -2.38, -1.29]]}

Bonds of each atom but hydrogen, with their lengths:
C1: C2 1.21, H13 1.06
C2: C1 1.21, C3 1.46
C3: C2 1.46, C4 1.52, H14 1.09, H15 1.08
C4: C3 1.52, S5 1.63, C6 1.48
S5: C4 1.63
C6: C4 1.48, C7 1.41, C12 1.40
C7: C6 1.41, C8 1.38, H16 1.07
C8: C7 1.38, C9 1.38, H17 1.09
C9: C8 1.38, F10 1.34, C11 1.39
F10: C9 1.34
C11: C9 1.39, C12 1.39, H18 1.08
C12: C6 1.40, C11 1.39, H19 1.07

Double bond: C4=S5
Triple bond: C1#C2
Aromatic bonds: C6:C7, C6:C12, C7:C8, C8:C9, C9:C11, C11:C12

# CO/C=C/[C@H](C=O)[S@@](C)=O

{"atoms": ["C", "O", "C", "C", "C", "C", "O", "S", "C", "O", "H", "H", "H", "H", "H", "H", "H", "H", "H", "H"],
 "positions": [[2.65, -1.66, -0.54], [1.83, -1.51, -1.69], [0.81, -0.63, -1.56], [0.5, 0.11, -0.49], [-0.67, 1.03, -0.52], [-0.55, 2.21, 0.42], [0.24, 2.24, 1.33], [-2.24, 0.13, -0.1], [-1.79, -0.38, 1.56], [-3.3, 1.15, 0.05], [3.41, -2.39, -0.81], [2.06, -2.04, 0.3], [3.11, -0.72, -0.27], [0.25, -0.56, -2.49], [1.05, 0.06, 0.43], [-0.9, 1.4, -1.52], [-1.28, 3.02, 0.25], [-1.55, 0.49, 2.17], [-0.95, -1.08, 1.52], [-2.67, -0.88, 1.95]]}

Bonds of each atom but hydrogen, with their lengths:
C1: O2 1.42, H11 1.09, H12 1.09, H13 1.08
O2: C1 1.42, C3 1.35
C3: O2 1.35, C4 1.34, H14 1.09
C4: C3 1.34, C5 1.49, H15 1.07
C5: C4 1.49, C6 1.51, S8 1.86, H16 1.09
C6: C5 1.51, O7 1.21, H17 1.10
O7: C6 1.21
S8: C5 1.86, C9 1.79, O10 1.48
C9: S8 1.79, H18 1.09, H19 1.09, H20 1.08
O10: S8 1.48

Double bonds: C3=C4, C6=O7, S8=O10

C5 [C@H]: H16, C6, S8 anticlockwise seen from C4
C3=C4 E: O2 and C5 on opposite sides

# CC(=O)[C@H]1C[C@@H]1/C=C\S(C)(=O)=O

{"atoms": ["C", "C", "O", "C", "C", "C", "C", "C", "S", "C", "O", "O", "H", "H", "H", "H", "H", "H", "H", "H", "H", "H", "H", "H"],
 "positions": [[-3.35, -1.4, 0.14], [-1.91, -1.65, 0.5], [-1.32, -2.66, 0.19], [-1.22, -0.57, 1.26], [0.04, -0.92, 1.98], [0.14, -0.17, 0.68], [0.49, 1.25, 0.72], [1.05, 1.99, -0.24], [1.45, 1.4, -1.85], [2.99, 0.57, -1.63], [0.48, 0.42, -2.26], [1.68, 2.56, -2.66], [-3.74, -2.24, -0.42], [-3.94, -1.25, 1.05], [-3.42, -0.49, -0.45], [-1.83, 0.24, 1.64], [0.32, -1.96, 1.95], [0.26, -0.38, 2.89], [0.42, -0.74, -0.19], [0.27, 1.76, 1.66], [1.28, 3.03, -0.1], [3.72, 1.27, -1.26], [2.85, -0.26, -0.95], [3.27, 0.2, -2.62]]}

Bonds of each atom but hydrogen, with their lengths:
C1: C2 1.51, H13 1.08, H14 1.09, H15 1.09
C2: C1 1.51, O3 1.21, C4 1.49
O3: C2 1.21
C4: C2 1.49, C5 1.49, C6 1.53, H16 1.08
C5: C4 1.49, C6 1.50, H17 1.08, H18 1.08
C6: C4 1.53, C5 1.50, C7 1.46, H19 1.08
C7: C6 1.46, C8 1.34, H20 1.09
C8: C7 1.34, S9 1.76, H21 1.07
S9: C8 1.76, C10 1.76, O11 1.44, O12 1.43
C10: S9 1.76, H22 1.08, H23 1.08, H24 1.09
O11: S9 1.44
O12: S9 1.43

Double bonds: C2=O3, C7=C8, S9=O11, S9=O12

C7=C8 Z: C6 and S9 on the same side